Isomers, computed (isolated molecules, 298.15 K)

**C8H7BClN5O4S (±1.3 kJ/mol)**

{"isomer": "OB(O)O/N=C\\[C@@H](Oc1cnccc1Cl)c1nnsn1", "relative_enthalpy_kj_per_mol": 1}
{"isomer": "OB(O)O/N=C/[C@@H](Oc1cnccc1Cl)c1nnsn1", "relative_enthalpy_kj_per_mol": 0}

**C17H18O (±1.2 kJ/mol)**

{"isomer": "c1ccc([C@@H]2CCC[C@@H](c3ccccc3)O2)cc1", "relative_enthalpy_kj_per_mol": 8}
{"isomer": "c1ccc([C@@H]2CCC[C@H](c3ccccc3)O2)cc1", "relative_enthalpy_kj_per_mol": 0}

**C11H21N3O2 (±1.1 kJ/mol)**

{"isomer": "C[C@@H]1CC[C@@H](CN[C@H]2CN2)CN[C@@H]1C(=O)O", "relative_enthalpy_kj_per_mol": 3}
{"isomer": "C[C@@H]1CC[C@@H](CN[C@@H]2CN2)CN[C@H]1C(=O)O", "relative_enthalpy_kj_per_mol": 2}
{"isomer": "C[C@@H]1CC[C@@H](CN[C@@H]2CN2)CN[C@@H]1C(=O)O", "relative_enthalpy_kj_per_mol": 0}
{"isomer": "C[C@@H]1CC[C@@H](CN[C@H]2CN2)CN[C@H]1C(=O)O", "relative_enthalpy_kj_per_mol": 4}

**C10H18BClN4O5 (±1.3 kJ/mol)**

{"isomer": "C[C@@H]1[C@@H](N)CC[C@H](Cl)[C@@]1(O[C@@H](B(O)O)C(N)=O)N(O)C#N", "relative_enthalpy_kj_per_mol": 11}
{"isomer": "C[C@@H]1[C@@H](N)CC[C@H](Cl)[C@@]1(O[C@H](B(O)O)C(N)=O)N(O)C#N", "relative_enthalpy_kj_per_mol": 12}
{"isomer": "C[C@@H]1[C@@H](N)CC[C@@H](Cl)[C@]1(O[C@@H](B(O)O)C(N)=O)N(O)C#N", "relative_enthalpy_kj_per_mol": 0}
{"isomer": "C[C@@H]1[C@@H](N)CC[C@H](Cl)[C@]1(O[C@@H](B(O)O)C(N)=O)N(O)C#N", "relative_enthalpy_kj_per_mol": 16}

**C6H9ClO (±0.8 kJ/mol)**

{"isomer": "CC(=O)C[C@@H]1C[C@@H]1Cl", "relative_enthalpy_kj_per_mol": 0}
{"isomer": "CC(=O)C[C@@H]1C[C@H]1Cl", "relative_enthalpy_kj_per_mol": 3}

**C7H11NO2 (±1.9 kJ/mol)**

{"isomer": "C=C[C@@H]1C(=O)N[C@H]1CCO", "relative_enthalpy_kj_per_mol": 75}
{"isomer": "CC(=O)OC1=CCC[C@@H]1N", "relative_enthalpy_kj_per_mol": 0}